## Deprotonation enthalpies, calculated (isolated molecules, 298.15 K, machine-learned potential, ±1.7 kJ/mol)

### OB(O)CPS

| ion formed | atom | deprotonation enthalpy (kJ/mol) |
| --- | --- | --- |
| OB(O)CP[S-] | S | 1375.0 |
| [O-]B(O)CPS | O | 1459.9 |

### OCCCP

| ion formed | atom | deprotonation enthalpy (kJ/mol) |
| --- | --- | --- |
| [O-]CCCP | O | 1542.8 |

### OCCP

| ion formed | atom | deprotonation enthalpy (kJ/mol) |
| --- | --- | --- |
| [O-]CCP | O | 1552.5 |

### OCCPC1CCC1

| ion formed | atom | deprotonation enthalpy (kJ/mol) |
| --- | --- | --- |
| [O-]CCPC1CCC1 | O | 1542.9 |

### OCP

| ion formed | atom | deprotonation enthalpy (kJ/mol) |
| --- | --- | --- |
| [O-]CP | O | 1533.6 |

### OCPCCF

| ion formed | atom | deprotonation enthalpy (kJ/mol) |
| --- | --- | --- |
| [O-]CPCCF | O | 1511.9 |